Computed proton affinities of CSc1cnc(S(C)(=O)=O)nc1 (gas phase, 298.15 K, ±2 kJ/mol)

ion formed: atom; proton affinity (kJ/mol)
- CSc1cnc(S(C)(=O)=O)[nH+]c1: N; 895
- CSc1cnc(S(C)(=O)=[OH+])nc1: O; 854
- C[SH+]c1cnc(S(C)(=O)=O)nc1: S; 764